# Reaction enthalpies from bond strengths (calculated, isolated molecules, 298.15 K, bond dissociation enthalpies in kJ/mol, from a machine-learned potential, ±2 kJ/mol)

NC(=O)C1CC(C2CC2)CO1 + ammonia, N -> aminocyclopropane, NC1CC1 + NC(=O)C1CCCO1; broken C-C in NC(=O)C1CC(C2CC2)CO1 408.5, N-H in ammonia, N 448.6; formed C-N in aminocyclopropane, NC1CC1 400.2, C-H in NC(=O)C1CCCO1 413.4; ΔH 857.1 - 813.6 = 43.5 kJ/mol

C#CCC(N)C(=O)O + hydrogen chloride, Cl -> C#CCC(Cl)C(=O)O + ammonia, N; broken C-N in C#CCC(N)C(=O)O 342.8, Cl-H in hydrogen chloride, Cl 431.1; formed C-Cl in C#CCC(Cl)C(=O)O 313.7, N-H in ammonia, N 448.6; ΔH 773.9 - 762.3 = 11.6 kJ/mol